Electron affinities of radicals (calculated, isolated molecules, 298.15 K, ±0.5 kcal/mol):

{"radical": "CCC(C)C[CH]C#N", "anion": "CCC(C)C[CH-]C#N", "electron_affinity_kcal_per_mol": 33.2}
{"radical": "CCC(C)C[CH]C(=O)O", "anion": "CCC(C)C[CH-]C(=O)O", "electron_affinity_kcal_per_mol": 40.1}
{"radical": "CCC(C)C[CH]C(C)=O", "anion": "CCC(C)C[CH-]C(C)=O", "electron_affinity_kcal_per_mol": 40.7}
{"radical": "[CH2]C(=O)CCC(C)CC", "anion": "[CH2-]C(=O)CCC(C)CC", "electron_affinity_kcal_per_mol": 44.6}
{"radical": "CC(S)C[CH]S(C)(=O)=O", "anion": "CC(S)C[CH-]S(C)(=O)=O", "electron_affinity_kcal_per_mol": 53.7}
{"radical": "CC(S)CC[S]", "anion": "CC(S)CC[S-]", "electron_affinity_kcal_per_mol": 53.9}
{"radical": "[CH2]S(=O)(=O)CCC(C)S", "anion": "[CH2-]S(=O)(=O)CCC(C)S", "electron_affinity_kcal_per_mol": 55.2}
{"radical": "CC([S])CCCl", "anion": "CC([S-])CCCl", "electron_affinity_kcal_per_mol": 55.4}
{"radical": "CC([S])CCS", "anion": "CC([S-])CCS", "electron_affinity_kcal_per_mol": 56.0}
{"radical": "CC([S])CCS(C)(=O)=O", "anion": "CC([S-])CCS(C)(=O)=O", "electron_affinity_kcal_per_mol": 63.0}
{"radical": "CCC(C)CCC([O])=O", "anion": "CCC(C)CCC(=O)[O-]", "electron_affinity_kcal_per_mol": 78.2}